Electron affinities of radicals, computed (isolated molecules, 298.15 K, from a machine-learned potential, ±2 kJ/mol)

radical: anion; electron affinity (kJ/mol)
CCc1nc2ccc([S])cc2[nH]1: CCc1nc2ccc([S-])cc2[nH]1; 215
CCC1=Nc2ccc(S)cc2[N]1: CCc1nc2ccc(S)cc2[n-]1; 300